## Conformers, computed (gas phase, atoms numbered as in the SMILES, hydrogens last, ±0.1 kcal/mol)

### C=C(CN)CO/C=C\C(F)F

| conformer | shape | energy above the lowest (kcal/mol) |
| --- | --- | --- |
| 1 | C1-C2-C3-N4 124°; C2-C3-N4-H16 -70°; C1-C2-C5-O6 121°; C2-C5-O6-C7 94°; C5-O6-C7-C8 -172° | 0.00 |
| 2 | C1-C2-C3-N4 122°; C2-C3-N4-H16 171°; C1-C2-C5-O6 122°; C2-C5-O6-C7 95°; C5-O6-C7-C8 -170° | 0.01 |
| 3 | C1-C2-C3-N4 -124°; C2-C3-N4-H16 70°; C1-C2-C5-O6 -6°; C2-C5-O6-C7 -77°; C5-O6-C7-C8 172° | 0.50 |
| 4 | C1-C2-C3-N4 6°; C2-C3-N4-H16 72°; C1-C2-C5-O6 127°; C2-C5-O6-C7 -67°; C5-O6-C7-C8 173° | 0.66 |
| 5 | C1-C2-C3-N4 122°; C2-C3-N4-H16 167°; C1-C2-C5-O6 122°; C2-C5-O6-C7 158°; C5-O6-C7-C8 167° | 0.74 |

### C=C(CN)CO/C=C/C1CCC1

| conformer | shape | energy above the lowest (kcal/mol) |
| --- | --- | --- |
| 1 | C1-C2-C3-N4 125°; C2-C3-N4-H17 67°; C1-C2-C5-O6 134°; C2-C5-O6-C7 179°; C5-O6-C7-C8 0° | 0.00 |
| 2 | C1-C2-C3-N4 0°; C2-C3-N4-H17 56°; C1-C2-C5-O6 122°; C2-C5-O6-C7 178°; C5-O6-C7-C8 0° | 0.12 |
| 3 | C1-C2-C3-N4 7°; C2-C3-N4-H17 -172°; C1-C2-C5-O6 125°; C2-C5-O6-C7 179°; C5-O6-C7-C8 0° | 0.28 |
| 4 | C1-C2-C3-N4 -2°; C2-C3-N4-H17 -58°; C1-C2-C5-O6 -5°; C2-C5-O6-C7 -82°; C5-O6-C7-C8 7° | 1.02 |

### C=C(CN)CO/C=C/CC(=O)O

| conformer | shape | energy above the lowest (kcal/mol) |
| --- | --- | --- |
| 1 | C1-C2-C3-N4 -117°; C2-C3-N4-H17 -170°; C1-C2-C5-O6 -119°; C2-C5-O6-C7 -180°; C5-O6-C7-C8 1° | 0.00 |
| 2 | C1-C2-C3-N4 1°; C2-C3-N4-H17 57°; C1-C2-C5-O6 123°; C2-C5-O6-C7 178°; C5-O6-C7-C8 2° | 0.19 |
| 3 | C1-C2-C3-N4 -9°; C2-C3-N4-H17 -67°; C1-C2-C5-O6 118°; C2-C5-O6-C7 180°; C5-O6-C7-C8 -1° | 0.54 |
| 4 | C1-C2-C3-N4 118°; C2-C3-N4-H17 -72°; C1-C2-C5-O6 120°; C2-C5-O6-C7 176°; C5-O6-C7-C8 2° | 0.58 |
| 5 | C1-C2-C3-N4 81°; C2-C3-N4-H17 179°; C1-C2-C5-O6 -138°; C2-C5-O6-C7 65°; C5-O6-C7-C8 -167°; hydrogen bond O12-H···N4 2.04 Å | 1.27 |

### C=C(CN)CO/C=C\CC(=O)O

| conformer | shape | energy above the lowest (kcal/mol) |
| --- | --- | --- |
| 1 | C1-C2-C3-N4 120°; C2-C3-N4-H17 165°; C1-C2-C5-O6 124°; C2-C5-O6-C7 -68°; C5-O6-C7-C8 155° | 0.00 |
| 2 | C1-C2-C3-N4 -107°; C2-C3-N4-H17 165°; C1-C2-C5-O6 126°; C2-C5-O6-C7 -156°; C5-O6-C7-C8 148°; hydrogen bond N4-H···O11 2.19 Å; hydrogen bond O12-H···N4 1.92 Å | 0.01 |
| 3 | C1-C2-C3-N4 97°; C2-C3-N4-H17 69°; C1-C2-C5-O6 -129°; C2-C5-O6-C7 69°; C5-O6-C7-C8 174°; hydrogen bond N4-H···O11 2.20 Å | 0.43 |
| 4 | C1-C2-C3-N4 119°; C2-C3-N4-H17 168°; C1-C2-C5-O6 124°; C2-C5-O6-C7 -66°; C5-O6-C7-C8 164° | 0.99 |
| 5 | C1-C2-C3-N4 125°; C2-C3-N4-H17 166°; C1-C2-C5-O6 121°; C2-C5-O6-C7 158°; C5-O6-C7-C8 168° | 1.16 |